## Computed enthalpies of isomers (isolated molecules, 298.15 K)

### C8H5F3N6O (±3 kJ/mol)

isomer: relative enthalpy (kJ/mol)
- FC(F)(F)Oc1cnncc1/C=N/c1nnc[nH]1: 0.0
- N#Cc1c([C@H](F)C#N)nnnc1C(F)(F)OCN: 135.5

### C5H7F2NO3 (±0.9 kJ/mol)

- O=C(O)C/C(CC(F)F)=N/O: 0.0
- O=C(O)C/C(CC(F)F)=N\O: 1.6